# Conformers (computed, gas phase, atoms numbered as in the SMILES, hydrogens last, ±0.1 kcal/mol)

## O=C(N[C@H]1CCC[C@@H]2CCCC[C@H]21)[C@H]1NC[C@@H](B(O)O)N1

| conformer | shape | relative energy (kcal/mol) |
| --- | --- | --- |
| 1 | O1-C2-N3-C4 4°; C2-N3-C4-C5 83°; O1-C2-C14-N15 -147°; C16-C17-B18-O19 -32°; C17-B18-O19-H45 -178°; N3 on C4 axial; C9 on C8 equatorial; C12 on C13 equatorial; C7 on C8 equatorial; C4 on C13 equatorial; hydrogen bond N21-H···O1 2.16 Å | 0.00 |
| 2 | O1-C2-N3-C4 2°; C2-N3-C4-C5 134°; O1-C2-C14-N15 -148°; C16-C17-B18-O19 148°; C17-B18-O19-H45 1°; N3 on C4 axial; C9 on C8 equatorial; C12 on C13 equatorial; C7 on C8 equatorial; C4 on C13 equatorial; hydrogen bond N21-H···O1 2.17 Å | 3.22 |
| 3 | O1-C2-N3-C4 -2°; C2-N3-C4-C5 130°; O1-C2-C14-N15 -33°; C16-C17-B18-O19 146°; C17-B18-O19-H45 1°; hydrogen bond N15-H···O1 2.21 Å | 10.83 |
| 4 | O1-C2-N3-C4 9°; C2-N3-C4-C5 155°; O1-C2-C14-N15 32°; C16-C17-B18-O19 -175°; C17-B18-O19-H45 -178° | 12.83 |

## C#Cc1c(OCCC=O)cnn1C

| conformer | shape | relative energy (kcal/mol) |
| --- | --- | --- |
| 1 | C3-C4-O5-C6 -180°; C4-O5-C6-C7 180°; O5-C6-C7-C8 180°; C6-C7-C8-O9 0° | 0.00 |
| 2 | C3-C4-O5-C6 178°; C4-O5-C6-C7 177°; O5-C6-C7-C8 -74°; C6-C7-C8-O9 -16° | 0.58 |
| 3 | C3-C4-O5-C6 4°; C4-O5-C6-C7 177°; O5-C6-C7-C8 -180°; C6-C7-C8-O9 0° | 0.64 |
| 4 | C3-C4-O5-C6 179°; C4-O5-C6-C7 -179°; O5-C6-C7-C8 61°; C6-C7-C8-O9 -145° | 0.80 |
| 5 | C3-C4-O5-C6 174°; C4-O5-C6-C7 -77°; O5-C6-C7-C8 -179°; C6-C7-C8-O9 -3° | 0.91 |

## Brc1ccccc1CCCc1ccccc1

| conformer | shape | relative energy (kcal/mol) |
| --- | --- | --- |
| 1 | C6-C7-C8-C9 -102°; C7-C8-C9-C10 62°; C8-C9-C10-C11 61°; C9-C10-C11-C12 -128° | 0.00 |
| 2 | C6-C7-C8-C9 -94°; C7-C8-C9-C10 -177°; C8-C9-C10-C11 -62°; C9-C10-C11-C12 -72° | 0.08 |
| 3 | C6-C7-C8-C9 94°; C7-C8-C9-C10 180°; C8-C9-C10-C11 61°; C9-C10-C11-C12 -106° | 0.08 |
| 4 | C6-C7-C8-C9 -95°; C7-C8-C9-C10 -178°; C8-C9-C10-C11 -177°; C9-C10-C11-C12 -87° | 0.39 |
| 5 | C6-C7-C8-C9 -96°; C7-C8-C9-C10 179°; C8-C9-C10-C11 180°; C9-C10-C11-C12 -95° | 0.45 |